## Bond lengths and angles (calculated, gas phase, atoms numbered as in the SMILES, hydrogens last)

### C#Cc1cnc(N/C(=N\O)c2nncc(C)n2)nc1CCO

| bond | length (Å) |
| --- | --- |
| C1#C2 | 1.207 |
| C2-C3 | 1.425 |
| C3:C4 | 1.396 |
| C4:N5 | 1.323 |
| N5:C6 | 1.338 |
| C6-N7 | 1.371 |
| N7-C8 | 1.376 |
| C8=N9 | 1.284 |
| N9-O10 | 1.404 |
| C8-C11 | 1.485 |
| C11:N12 | 1.330 |
| N12:N13 | 1.331 |
| N13:C14 | 1.324 |
| C14:C15 | 1.401 |
| C15-C16 | 1.490 |
| C15:N17 | 1.325 |
| C6:N18 | 1.335 |
| N18:C19 | 1.336 |
| C19-C20 | 1.501 |
| C20-C21 | 1.519 |
| C21-O22 | 1.416 |
| C19:C3 | 1.402 |
| N17:C11 | 1.335 |

| angle | value (degrees) |
| --- | --- |
| C1-C2-C3 | 179.6 |
| C2-C3-C4 | 121.1 |
| C2-C3-C19 | 122.4 |
| C4-C3-C19 | 116.5 |
| C3-C4-N5 | 123.1 |
| C4-N5-C6 | 115.6 |
| N5-C6-N7 | 113.9 |
| N5-C6-N18 | 126.8 |
| N7-C6-N18 | 119.3 |
| C6-N7-C8 | 128.2 |
| N7-C8-N9 | 122.9 |
| N7-C8-C11 | 121.0 |
| N9-C8-C11 | 115.8 |
| C8-N9-O10 | 110.0 |

### C=CO[C@@H](/C=C/CCO)CCl

| bond | length (Å) |
| --- | --- |
| C1=C2 | 1.333 |
| C2-O3 | 1.357 |
| O3-C4 | 1.420 |
| C4-C5 | 1.500 |
| C5=C6 | 1.334 |
| C6-C7 | 1.495 |
| C7-C8 | 1.525 |
| C8-O9 | 1.416 |
| C4-C10 | 1.515 |
| C10-Cl11 | 1.779 |

| angle | value (degrees) |
| --- | --- |
| C1-C2-O3 | 128.5 |
| C2-O3-C4 | 117.5 |
| O3-C4-C5 | 110.9 |
| O3-C4-C10 | 106.0 |
| C5-C4-C10 | 110.0 |
| C4-C5-C6 | 124.0 |
| C5-C6-C7 | 124.6 |
| C6-C7-C8 | 111.1 |
| C7-C8-O9 | 112.0 |
| C4-C10-Cl11 | 111.5 |